## Conformers, calculated (gas phase, atoms numbered as in the SMILES, hydrogens last, from a machine-learned potential, ±0.1 kcal/mol)

### CSc1ccc(C#C[C@@]2(C(N)=O)CC[C@]2(Cl)/C=C/S(C)(=O)=O)cc1

conformer  shape                                                                                                  energy above the lowest (kcal/mol)
1          C1-S2-C3-C4 179°; C8-C9-C10-N11 -31°; C9-C10-N11-H30 178°; C14-C15-C17-C18 150°; C17-C18-S19-C20 -93°  0.00
2          C1-S2-C3-C4 0°; C8-C9-C10-N11 -30°; C9-C10-N11-H30 178°; C14-C15-C17-C18 150°; C17-C18-S19-C20 -93°    0.01
3          C1-S2-C3-C4 -179°; C8-C9-C10-N11 -24°; C9-C10-N11-H30 178°; C14-C15-C17-C18 1°; C17-C18-S19-C20 112°   0.26
4          C1-S2-C3-C4 -1°; C8-C9-C10-N11 -24°; C9-C10-N11-H30 177°; C14-C15-C17-C18 2°; C17-C18-S19-C20 113°     0.39

### CSc1ccc(C#C[C@@]2(C(N)=O)CC[C@]2(Cl)/C=C\S(C)(=O)=O)cc1

conformer  shape                                                                                                                                      energy above the lowest (kcal/mol)
1          C1-S2-C3-C4 179°; C8-C9-C10-N11 -24°; C9-C10-N11-H30 -171°; C14-C15-C17-C18 -178°; C17-C18-S19-C20 -93°; hydrogen bond N11-H···O22 2.28 Å  0.00
2          C1-S2-C3-C4 -2°; C8-C9-C10-N11 -26°; C9-C10-N11-H30 -171°; C14-C15-C17-C18 -178°; C17-C18-S19-C20 -92°; hydrogen bond N11-H···O22 2.25 Å   0.01
3          C1-S2-C3-C4 -3°; C8-C9-C10-N11 25°; C9-C10-N11-H30 -172°; C14-C15-C17-C18 -160°; C17-C18-S19-C20 -69°                                      0.75
4          C1-S2-C3-C4 -178°; C8-C9-C10-N11 -17°; C9-C10-N11-H30 178°; C14-C15-C17-C18 15°; C17-C18-S19-C20 -90°                                      1.29
5          C1-S2-C3-C4 178°; C8-C9-C10-N11 -36°; C9-C10-N11-H30 15°; C14-C15-C17-C18 72°; C17-C18-S19-C20 97°                                         2.20